## Computed enthalpies of isomers (gas phase, 298.15 K)

### C12H15NO (±0.2 kcal/mol)

isomer: ΔH relative to the lowest isomer listed (kcal/mol)
- NC(=O)[C@H]1CC[C@@H]1Cc1ccccc1: 0.0
- NC(=O)[C@H]1CC[C@H]1Cc1ccccc1: 2.4

### C10H12OS (±0.5 kcal/mol)

- CC(=O)C[C@H](S)c1ccccc1: 0.0
- CC(=O)[C@H]1CC[C@@H]1c1cccs1: 20.5
- COCC(=S)c1ccc(C)cc1: 23.1
- CSCc1cccc([C@H]2CO2)c1: 29.6
- CS/C(=C/c1ccco1)C1CC1: 47.4

### C19H17ClN2OS (±0.3 kcal/mol)

- O=C(C[C@H]1[C@H](Cc2cncc3ccccc23)C[C@@H]1Cl)c1ccsn1: 0.0
- O=C(C[C@H]1[C@H](Cc2cncc3ccccc23)C[C@H]1Cl)c1ccsn1: 0.5
- O=C(C[C@H]1[C@@H](Cc2cncc3ccccc23)C[C@H]1Cl)c1ccsn1: 3.4
- O=C(C[C@H]1[C@@H](Cc2cncc3ccccc23)C[C@@H]1Cl)c1ccsn1: 3.5

### C8H16O (±0.19 kcal/mol)

- C[C@H](O)/C=C/C(C)(C)C: 0.0
- C[C@H](O)/C=C\C(C)(C)C: 4.6

### C13H15NO2 (±0.3 kcal/mol)

- CC(=O)C/C=C\c1cccc(NC(C)=O)c1: 0.0
- CC(=O)C/C=C/c1cccc(NC(C)=O)c1: 0.1

### C3H3F3N2O2S (±0.5 kcal/mol)

- O=C(O)NC(=S)NC(F)(F)F: 0.0
- O=CNC(=S)NOC(F)(F)F: 56.5

### C10H15N5O3 (±0.3 kcal/mol)

- ON[C@]1(/N=N/c2ccon2)C[C@H]2CCN[C@H]2CO1: 0.0
- ON[C@]1(/N=N/c2ccon2)C[C@@H]2CCN[C@@H]2CO1: 2.0
- ON[C@]1(/N=N/c2ccon2)C[C@@H]2CCN[C@H]2CO1: 4.3

### C5H9NO2Si (±0.19 kcal/mol)

- N#C[C@](O)(C[SiH3])[C@H]1CO1: 0.0
- N#C[C@](O)(C[SiH3])[C@@H]1CO1: 0.6